## Reaction energies, calculated (isolated molecules, 298.15 K, machine-learned potential, ±1.9 kJ/mol)

reaction,type,reaction enthalpy (kJ/mol)
CC=NO + [H][H] (hydrogen) -> CCNO,hydrogenation of the C=N bond,-55.9
CC=NO + C (methane) -> C=NO + CC (ethane),exchange of groups with methane,30.9
COC(=O)C=NO + O (water) -> CO (methanol) + O=C(O)C=NO,hydrolysis of the C(=O)-O bond,19.8
COC(=O)C=NO + C (methane) -> CC=NO + COC=O (methyl formate),exchange of groups with methane,15.0
COCC=NO + C (methane) -> CC=NO + COC (dimethyl ether),exchange of groups with methane,14.0
COCC=NO + C (methane) -> C=NO + CCOC,exchange of groups with methane,20.6
CP(C)C=NO + [H][H] (hydrogen) -> CP(C)CNO,hydrogenation of the C=N bond,-59.1
CP(C)C=NO + ClCl (chlorine) -> CP(C=NO)CCl + Cl (hydrogen chloride),chlorination of a saturated carbon,-109.8
N#CC=NO + C (methane) -> C#N (hydrogen cyanide) + CC=NO,exchange of groups with methane,9.9
N#CC=NO + [H][H] (hydrogen) -> N#CCNO,hydrogenation of the C=N bond,-70.0
N#CCC=NO + [H][H] (hydrogen) -> N#CCCNO,hydrogenation of the C=N bond,-70.0
N#CCC=NO + C (methane) -> C=NO + CCC#N,exchange of groups with methane,17.8
NCC=NO + C (methane) -> CC=NO + CN (methylamine),exchange of groups with methane,14.7
NCC=NO + C (methane) -> C=NO + CCN (ethylamine),exchange of groups with methane,26.8
O=C(O)CC=NO + C (methane) -> CCC=NO + O=CO (formic acid),exchange of groups with methane,37.3
O=C(O)CC=NO + [H][H] (hydrogen) -> O=C(O)CCNO,hydrogenation of the C=N bond,-63.0